## Computed conformers (isolated molecules, atoms numbered as in the SMILES, hydrogens last, from a machine-learned potential, ±0.4 kJ/mol)

### O=C(Cc1cccnn1)[C@]12CCC[C@H]3CNCC[C@@]31CCSC2

| conformer | shape | ΔE (kJ/mol) |
| --- | --- | --- |
| 1 | O1-C2-C3-C4 -79°; C2-C3-C4-C5 56°; O1-C2-C10-C11 -163°; C2 on C10 axial; C23 on C10 equatorial; C15 on C14 equatorial; C18 on C19 equatorial; C20 on C19 axial; C2 on C10 equatorial; C11 on C10 axial; C18 on C19 axial; C14 on C19 equatorial; C13 on C14 equatorial; C20 on C19 axial; C10 on C19 equatorial | 0.00 |
| 2 | O1-C2-C3-C4 71°; C2-C3-C4-C5 -65°; O1-C2-C10-C11 120° | 8.84 |
| 3 | O1-C2-C3-C4 -76°; C2-C3-C4-C5 74°; O1-C2-C10-C11 43° | 16.10 |
| 4 | O1-C2-C3-C4 26°; C2-C3-C4-C5 -73°; O1-C2-C10-C11 37° | 18.05 |
| 5 | O1-C2-C3-C4 27°; C2-C3-C4-C5 -68°; O1-C2-C10-C11 37° | 18.60 |

### O=C(Cc1cccnn1)[C@]12CCC[C@@H]3CNCC[C@@]31CCSC2

| conformer | shape | ΔE (kJ/mol) |
| --- | --- | --- |
| 1 | O1-C2-C3-C4 -81°; C2-C3-C4-C5 47°; O1-C2-C10-C11 -95°; C2 on C10 equatorial; C23 on C10 axial; C15 on C14 equatorial; C18 on C19 axial; C20 on C19 equatorial; C2 on C10 axial; C11 on C10 equatorial; C18 on C19 equatorial; C14 on C19 axial; C13 on C14 axial; C20 on C19 axial; C10 on C19 equatorial | 0.00 |
| 2 | O1-C2-C3-C4 19°; C2-C3-C4-C5 64°; O1-C2-C10-C11 125° | 4.25 |
| 3 | O1-C2-C3-C4 -21°; C2-C3-C4-C5 72°; O1-C2-C10-C11 -158° | 14.18 |
| 4 | O1-C2-C3-C4 90°; C2-C3-C4-C5 -54°; O1-C2-C10-C11 -155° | 15.70 |
| 5 | O1-C2-C3-C4 54°; C2-C3-C4-C5 -66°; O1-C2-C10-C11 13° | 16.15 |

### C[Si](C)(C)N(O)[C@]12NCN[C@H]1N(C(F)F)CC[C@H]2B(O)O

| conformer | shape | ΔE (kJ/mol) |
| --- | --- | --- |
| 1 | C1-Si2-N5-O6 -10°; Si2-N5-O6-H31 -80°; Si2-N5-C7-N8 -12°; C11-N12-C13-F14 163°; C17-C18-B19-O20 -139°; N5 on C7 equatorial; N8 on C7 axial; N10 on C11 equatorial; C13 on N12 equatorial; B19 on C18 equatorial | 0.00 |
| 2 | C1-Si2-N5-O6 70°; Si2-N5-O6-H31 99°; Si2-N5-C7-N8 -166°; C11-N12-C13-F14 91°; C17-C18-B19-O20 44° | 28.12 |
| 3 | C1-Si2-N5-O6 -32°; Si2-N5-O6-H31 126°; Si2-N5-C7-N8 -28°; C11-N12-C13-F14 89°; C17-C18-B19-O20 36°; N5 on C7 axial; N8 on C7 equatorial; N10 on C11 axial; C13 on N12 equatorial; B19 on C18 axial; hydrogen bond N8-H···O21 2.26 Å | 40.18 |
| 4 | C1-Si2-N5-O6 -45°; Si2-N5-O6-H31 -89°; Si2-N5-C7-N8 81°; C11-N12-C13-F14 -43°; C17-C18-B19-O20 -177°; N5 on C7 axial; N8 on C7 equatorial; N10 on C11 axial; C13 on N12 equatorial; B19 on C18 axial; hydrogen bond O6-H···N8 2.10 Å; hydrogen bond N8-H···O20 2.03 Å | 41.66 |

### C[Si](C)(C)N(O)[C@]12NCN[C@H]1N(C(F)F)CC[C@@H]2B(O)O

| conformer | shape | ΔE (kJ/mol) |
| --- | --- | --- |
| 1 | C1-Si2-N5-O6 -49°; Si2-N5-O6-H31 -108°; Si2-N5-C7-N8 -41°; C11-N12-C13-F14 83°; C17-C18-B19-O20 121°; hydrogen bond O21-H···N12 1.95 Å | 0.00 |
| 2 | C1-Si2-N5-O6 129°; Si2-N5-O6-H31 101°; Si2-N5-C7-N8 25°; C11-N12-C13-F14 -155°; C17-C18-B19-O20 -44°; N5 on C7 axial; N8 on C7 equatorial; N10 on C11 axial; C13 on N12 equatorial; B19 on C18 equatorial; hydrogen bond O20-H···O6 2.04 Å | 2.40 |
| 3 | C1-Si2-N5-O6 -85°; Si2-N5-O6-H31 -107°; Si2-N5-C7-N8 26°; C11-N12-C13-F14 -51°; C17-C18-B19-O20 -44°; hydrogen bond O20-H···N12 1.96 Å | 19.20 |
| 4 | C1-Si2-N5-O6 143°; Si2-N5-O6-H31 -115°; Si2-N5-C7-N8 30°; C11-N12-C13-F14 -154°; C17-C18-B19-O20 -24°; N5 on C7 axial; N8 on C7 equatorial; N10 on C11 axial; C13 on N12 equatorial; B19 on C18 equatorial; hydrogen bond O6-H···O20 2.20 Å | 19.38 |

### C[Si](C)(C)N(O)[C@]12NCN[C@@H]1N(C(F)F)CC[C@H]2B(O)O

| conformer | shape | ΔE (kJ/mol) |
| --- | --- | --- |
| 1 | C1-Si2-N5-O6 136°; Si2-N5-O6-H31 -105°; Si2-N5-C7-N8 -74°; C11-N12-C13-F14 157°; C17-C18-B19-O20 159°; N5 on C7 axial; N8 on C7 equatorial; N10 on C11 equatorial; C13 on N12 axial; B19 on C18 axial; hydrogen bond N10-H···O6 2.08 Å; hydrogen bond O20-H···N8 1.83 Å | 0.00 |
| 2 | C1-Si2-N5-O6 87°; Si2-N5-O6-H31 138°; Si2-N5-C7-N8 -43°; C11-N12-C13-F14 72°; C17-C18-B19-O20 67°; hydrogen bond O6-H···N12 2.30 Å; hydrogen bond N8-H···O20 2.16 Å | 7.77 |
| 3 | C1-Si2-N5-O6 134°; Si2-N5-O6-H31 87°; Si2-N5-C7-N8 124°; C11-N12-C13-F14 68°; C17-C18-B19-O20 148°; N5 on C7 axial; N8 on C7 equatorial; N10 on C11 equatorial; C13 on N12 equatorial; B19 on C18 axial; hydrogen bond O20-H···N8 1.86 Å | 10.72 |
| 4 | C1-Si2-N5-O6 -59°; Si2-N5-O6-H31 144°; Si2-N5-C7-N8 -56°; C11-N12-C13-F14 -176°; C17-C18-B19-O20 154°; hydrogen bond O6-H···N12 2.13 Å; hydrogen bond O20-H···N8 2.03 Å | 28.30 |
| 5 | C1-Si2-N5-O6 -167°; Si2-N5-O6-H31 109°; Si2-N5-C7-N8 69°; C11-N12-C13-F14 59°; C17-C18-B19-O20 -137° | 39.55 |

### c1noc2c1C[C@H]1CCCCCC[C@H]1O2

| conformer | shape | ΔE (kJ/mol) |
| --- | --- | --- |
| 1 | differs in other angles | 0.00 |
| 2 | differs in other angles | 5.61 |
| 3 | differs in other angles | 11.18 |
| 4 | differs in other angles | 14.80 |
| 5 | differs in other angles | 18.90 |